# Computed enthalpies of isomers (gas phase, 298.15 K)

## C3H9NOSi (±0.16 kcal/mol)

isomer: relative enthalpy (kcal/mol)
- CO/C=N/C[SiH3]: 0.0
- CO/C=N\C[SiH3]: 3.2

## C9H14F2O (±0.5 kcal/mol)

- O=CC[C@@H](CC1CCC1)C(F)F: 21.2
- CC(C)(C)/C=C/[C@@H](C=O)C(F)F: 14.8
- FC(F)[C@@H]1OC[C@H]2CCCC[C@H]21: 0.0
- FC(F)[C@@H]1CCC[C@@H]2COC[C@H]21: 1.7